**Bonds broken and formed, computed (isolated molecules, 298.15 K, bond dissociation enthalpies in kcal/mol, ±0.6 kcal/mol)**

COC(=O)CC(=O)CC#N + CCl → CC#N + COC(=O)CC(=O)CCl: ΔH -2.1 kcal/mol
  broken: C-C in COC(=O)CC(=O)CC#N 113.4, C-Cl in CCl 83.6
  formed: C-C in CC#N 122.3, C-Cl in COC(=O)CC(=O)CCl 76.8

COC(=O)CC(=O)c1ccccc1 + CCl → C + COC(=O)CC(=O)c1cccc(Cl)c1: ΔH -4.8 kcal/mol
  broken: H-C in COC(=O)CC(=O)c1ccccc1 112.8, C-Cl in CCl 83.6
  formed: H-C in C 104.7, C-Cl in COC(=O)CC(=O)c1cccc(Cl)c1 96.5